Calculated reaction thermochemistry (isolated molecules, 298.15 K, machine-learned potential, ±0.6 kcal/mol)

reaction: type | reaction enthalpy (kcal/mol) | ΔG (kcal/mol) | log10 K
CC(=O)C=[N+](C)[O-] + CO → COC(C)(O)C=[N+](C)[O-]: addition of methanol to the carbonyl group | -10.2 | 3.6 | -2.6
CC(=O)C=[N+](C)[O-] + NO → CC(C=[N+](C)[O-])=NO + O: oxime formation | -11.5 | -10.1 | 7.4
CC(=O)C=[N+](C)[O-] + ClCl → CC(=O)C=[N+]([O-])CCl + Cl: chlorination of a saturated carbon | -24.1 | -23.5 | 17.2
CC(=O)C=[N+](C)[O-] + C#N → C[N+]([O-])=CC(C)(O)C#N: addition of hydrogen cyanide to the carbonyl group | -11.0 | 0.8 | -0.6
CC(=O)C=[N+](C)[O-] + C → CC=O + CC=[N+](C)[O-]: exchange of groups with methane | 7.4 | 5.1 | -3.7
CC(=O)C=[N+](C)[O-] + [H][H] → CC(O)C=[N+](C)[O-]: hydrogenation of the C=O bond | -16.7 | -7.3 | 5.3
CC(=O)C=[N+](C)[O-] + ClCl → C[N+]([O-])=CC(=O)CCl + Cl: chlorination of a saturated carbon | -24.5 | -23.8 | 17.4
CC(=O)C=[N+](C)[O-] + C → CC + C[N+]([O-])=CC=O: exchange of groups with methane | 9.5 | 8.7 | -6.4
CC(=O)CC=[N+](C)[O-] + [H][H] → CC(O)CC=[N+](C)[O-]: hydrogenation of the C=O bond | -16.0 | -6.2 | 4.5
CC(=O)CC=[N+](C)[O-] + C#N → C[N+]([O-])=CCC(C)(O)C#N: addition of hydrogen cyanide to the carbonyl group | -14.5 | -2.2 | 1.6
CC(=O)CC=[N+](C)[O-] + ClCl → CC(=O)CC=[N+]([O-])CCl + Cl: chlorination of a saturated carbon | -23.7 | -23.2 | 17.0
CC(=O)CC=[N+](C)[O-] + O → C[N+]([O-])=CCC(C)(O)O: hydration of the carbonyl group | -9.3 | 3.3 | -2.4
CC(=O)CC=[N+](C)[O-] + ClCl → CC(=O)C(Cl)C=[N+](C)[O-] + Cl: chlorination of a saturated carbon | -25.7 | -25.2 | 18.5
CC(=O)CC=[N+](C)[O-] + C → CC(C)=O + CC=[N+](C)[O-]: exchange of groups with methane | 2.5 | -0.2 | 0.1
CC(=O)CC=[N+](C)[O-] + CN → CN=C(C)CC=[N+](C)[O-] + O: imine formation with methylamine | 0.7 | 1.3 | -1.0
CC(=O)CC=[N+](C)[O-] + NO → CC(CC=[N+](C)[O-])=NO + O: oxime formation | -10.8 | -8.8 | 6.4